**Tautomeric equilibria (computed, isolated molecules, 298.15 K, ±0.02 eV)**

tautomer A: tautomer B; ΔH (A to B) (eV); ΔG (A to B) (eV)
C#CCC(CC=O)C1CC1: C#CCC(C=CO)C1CC1; 0.381; 0.390
CC(=O)CNC(=O)OCCN: C=C(O)CNC(=O)OCCN; 0.459; 0.535
CC(=O)CNC(=O)OCCN: CC(O)=CN=C(O)OCCN; 1.039; 1.088
CC(=O)CNC(=O)OCCN: C=C(O)CN=C(O)OCCN; 1.325; 1.421
CC(=O)CNC(=O)OCCN: CC(=O)CN=C(O)OCCN; 0.815; 0.884
O=C(CCc1ccccc1)CC1CC1: OC(=CCc1ccccc1)CC1CC1; 0.491; 0.478
O=C(CCc1ccccc1)CC1CC1: OC(=CC1CC1)CCc1ccccc1; 0.362; 0.369
CC(=O)OCOC[Si](C)(C)C: C=C(O)OCOC[Si](C)(C)C; 1.066; 1.095
C=C(C)CNC(=O)C(N)Oc1ccccc1: C=C(C)CN=C(O)C(N)Oc1ccccc1; 0.653; 0.636
C=C(C)CNC(=O)C(N)Oc1ccccc1: C=C(C)CNC(O)C(=N)Oc1ccccc1; 0.770; 0.762
C=C(C)CNC(=O)C(N)Oc1ccccc1: C=C(C)CNC(O)=C(N)Oc1ccccc1; 1.048; 1.042
O=C(NCS)c1cccc(CO)c1: OCc1cccc(C(O)=NCS)c1; 0.556; 0.565